Computed isomers (isolated molecules, 298.15 K)

C12H19N5O (±1.2 kJ/mol)

isomer,ΔH relative to the lowest isomer listed (kJ/mol)
C1Cc2n[nH]nc2[C@H](N[C@H]2CC[C@H]3OCN[C@H]32)C1,0
C1Cc2n[nH]nc2[C@H](N[C@H]2CC[C@@H]3OCN[C@@H]23)C1,66
C1Cc2n[nH]nc2[C@H](N[C@H]2CC[C@H]3OCN[C@@H]32)C1,68

C9H17N (±0.8 kJ/mol)

isomer,ΔH relative to the lowest isomer listed (kJ/mol)
C/C=C/N(C)CC1CCC1,0
C/C=C\N(C)CC1CCC1,19

C6H4BClF2N6O2 (±1.2 kJ/mol)

isomer,ΔH relative to the lowest isomer listed (kJ/mol)
N#COB(O[C@H](C#CF)[C@@H](N)Cl)n1nnnc1F,0
N#COB(O[C@H](C#CF)[C@H](N)Cl)n1nnnc1F,6

C6H11NO4S (±2 kJ/mol)

isomer,ΔH relative to the lowest isomer listed (kJ/mol)
CS(=O)(=O)[C@H]1CC(=O)N(CO)C1,0
CS(=O)(=O)N1CC[C@H](O)CC1=O,4
CO[C@H]1CC(=O)N(S(C)(=O)=O)C1,47
CS(=O)(=O)[C@H]1NC(=O)[C@@H]1CCO,69
CS(=O)(=O)[C@H]1CCN(O)C(=O)C1,125

C9H17F3N2O4S (±1.2 kJ/mol)

isomer,ΔH relative to the lowest isomer listed (kJ/mol)
CS(=O)(=O)[C@H]1COCCC[C@H](NN)[C@@H]1OC(F)(F)F,0
CS(=O)(=O)[C@H]1COCCC[C@@H](NN)[C@H]1OC(F)(F)F,10
CS(=O)(=O)[C@H]1COCCC[C@H](NN)[C@H]1OC(F)(F)F,12
CS(=O)(=O)[C@H]1COCCC[C@@H](NN)[C@@H]1OC(F)(F)F,17

C9H12O (±0.8 kJ/mol)

isomer,ΔH relative to the lowest isomer listed (kJ/mol)
C#C/C=C\[C@H](C=O)C(C)C,0
C#C/C=C/[C@H](C=O)C(C)C,3

C8H10F3N3O6 (±1.3 kJ/mol)

isomer,ΔH relative to the lowest isomer listed (kJ/mol)
CCOc1nc(C(F)(F)F)n([C@H](O)[C@H](O)OC(=O)O)n1,0
CCOc1nc(C(F)(F)F)n([C@H](O)[C@@H](O)OC(=O)O)n1,3

C6H5FO2 (±0.8 kJ/mol)

isomer,ΔH relative to the lowest isomer listed (kJ/mol)
C#C[C@H]1C[C@H](F)C(=O)O1,0
C#C[C@H]1C[C@@H](F)C(=O)O1,2